# Bonds broken and formed (calculated, gas phase, 298.15 K, bond dissociation enthalpies in kcal/mol, machine-learned potential, ±0.5 kcal/mol)

CC(C#N)C#N + hydrogen peroxide (OO) → water (O) + CC(O)(C#N)C#N; broken H-C in CC(C#N)C#N 85.1, O-O in hydrogen peroxide (OO) 50.1; formed H-O in water (O) 118.6, C-O in CC(O)(C#N)C#N 76.8; ΔH 135.2 - 195.4 = -60.2 kcal/mol

CC(C#N)CBr + hydrogen chloride (Cl) → CC(Cl)(C#N)CBr + hydrogen ([H][H]); broken C-H in CC(C#N)CBr 89.0, Cl-H in hydrogen chloride (Cl) 103.0; formed C-Cl in CC(Cl)(C#N)CBr 69.2, H-H in hydrogen ([H][H]) 104.1; ΔH 192.0 - 173.3 = 18.7 kcal/mol

CC(C#N)CC(=O)O + chloromethane (CCl) → methane (C) + N#CC(CCl)CC(=O)O; broken H-C in CC(C#N)CC(=O)O 103.2, C-Cl in chloromethane (CCl) 83.6; formed H-C in methane (C) 104.7, C-Cl in N#CC(CCl)CC(=O)O 83.9; ΔH 186.8 - 188.6 = -1.8 kcal/mol

CC(C#N)CCl + water (O) → methanol (CO) + N#CCCCl; broken C-C in CC(C#N)CCl 83.5, O-H in water (O) 118.6; formed C-O in methanol (CO) 91.8, C-H in N#CCCCl 94.0; ΔH 202.1 - 185.8 = 16.3 kcal/mol

CC(C#N)N(C)C + ammonia (N) → CC(N)N(C)C + hydrogen cyanide (C#N); broken C-C in CC(C#N)N(C)C 112.5, N-H in ammonia (N) 107.2; formed C-N in CC(N)N(C)C 81.3, C-H in hydrogen cyanide (C#N) 126.3; ΔH 219.7 - 207.6 = 12.1 kcal/mol